Tautomers, calculated (isolated molecules, 298.15 K, ±1.5 kJ/mol)

tautomer A,tautomer B,ΔH (A to B) (kJ/mol),ΔG (A to B) (kJ/mol),B at equilibrium (%)
NCC1=CC=CCC1=O,NCC1C=CC=CC1=O,9.0,10.8,1
NCc1ccccc1O,NCC1C=CC=CC1=O,97.6,93.4,<1
N#Cc1ncc(O)[nH]1,N#Cc1nc(O)c[nH]1,-18.4,-17.3,>99
N#CC1=NC(=O)CN1,N#Cc1nc(O)c[nH]1,-23.7,-21.9,>99
N#CC1=NCC(=O)N1,N#Cc1nc(O)c[nH]1,3.0,4.4,15
N#CC1=NCC(O)=N1,N#Cc1nc(O)c[nH]1,-37.0,-37.2,>99